## Calculated electron affinities of radicals (gas phase, 298.15 K, ±2 kJ/mol)

radical: anion; electron affinity (kJ/mol)
CCN=C[CH]S(C)(=O)=O: CCN=C[CH-]S(C)(=O)=O; 258
[CH2]S(=O)(=O)CC=NCC: [CH2-]S(=O)(=O)CC=NCC; 229
CN(C)CC=N[CH]C#N: CN(C)CC=N[CH-]C#N; 178
CN(C)CC=NCC[NH]: CN(C)CC=NCC[NH-]; 98
CN(C)CC=NC[NH]: CN(C)CC=NC[NH-]; 104
CN(C)CC=NC[O]: CN(C)CC=NC[O-]; 220
CN(C)CC=NC[S]: CN(C)CC=NC[S-]; 218
CN(C)CC=N[CH]S(C)(=O)=O: CN(C)CC=N[CH-]S(C)(=O)=O; 210
[CH2]S(=O)(=O)CN=CCN(C)C: [CH2-]S(=O)(=O)CN=CCN(C)C; 227